Computed bonds broken and formed (isolated molecules, 298.15 K, bond dissociation enthalpies in kJ/mol, ±2 kJ/mol):

C[Si](C)(C)C=CC=CCCl + hydrogen peroxide (OO) → C[Si](C)(C)C=CC=CO + OCCl; broken C-C in C[Si](C)(C)C=CC=CCCl 417, O-O in hydrogen peroxide (OO) 210; formed C-O in C[Si](C)(C)C=CC=CO 462, C-O in OCCl 396; ΔH 627 - 858 = -231 kJ/mol

ClC=CC=Cc1ccc(Cl)cc1 + chloromethane (CCl) → CC=CC=CCl + Clc1ccc(Cl)cc1; broken C-C in ClC=CC=Cc1ccc(Cl)cc1 500, C-Cl in chloromethane (CCl) 350; formed C-C in CC=CC=CCl 432, C-Cl in Clc1ccc(Cl)cc1 406; ΔH 850 - 838 = 12 kJ/mol

FC(F)(F)C=CC=CC1CC1 + hydrogen ([H][H]) → C=CC=CC(F)(F)F + cyclopropane (C1CC1); broken C-C in FC(F)(F)C=CC=CC1CC1 468, H-H in hydrogen ([H][H]) 435; formed C-H in C=CC=CC(F)(F)F 469, C-H in cyclopropane (C1CC1) 455; ΔH 903 - 924 = -21 kJ/mol

FC(F)(F)C=CC=Cc1ccc(Cl)cc1 + chloromethane (CCl) → Cc1ccc(C=CC=CC(F)(F)F)cc1 + chlorine (ClCl); broken C-Cl in FC(F)(F)C=CC=Cc1ccc(Cl)cc1 406, C-Cl in chloromethane (CCl) 350; formed C-C in Cc1ccc(C=CC=CC(F)(F)F)cc1 434, Cl-Cl in chlorine (ClCl) 242; ΔH 756 - 676 = 80 kJ/mol

FC(F)C=CC=Cc1ccc(Cl)cc1 + chlorine (ClCl) → ClC=CC=Cc1ccc(Cl)cc1 + FC(F)Cl; broken C-C in FC(F)C=CC=Cc1ccc(Cl)cc1 443, Cl-Cl in chlorine (ClCl) 242; formed C-Cl in ClC=CC=Cc1ccc(Cl)cc1 403, C-Cl in FC(F)Cl 361; ΔH 685 - 764 = -79 kJ/mol